## Bonds broken and formed, computed (gas phase, 298.15 K, bond dissociation enthalpies in kJ/mol, from a machine-learned potential, ±2 kJ/mol)

OCCN=CC=Cc1cccs1 + C -> Cc1cccs1 + C=CC=NCCO: ΔH 38 kJ/mol
  broken: C-C in OCCN=CC=Cc1cccs1 521, C-H in C 438
  formed: C-C in Cc1cccs1 453, C-H in C=CC=NCCO 468